Calculated conformers of C=CC[C@@H](O)/C=C/C(=O)c1ccc(C)cc1 (gas phase, atoms numbered as in the SMILES, hydrogens last, ±0.1 kcal/mol)

conformer: shape | ΔE (kcal/mol)
1: C1-C2-C3-C4 108°; C2-C3-C4-O5 59°; C3-C4-O5-H23 -68°; C3-C4-C6-C7 -120°; C6-C7-C8-O9 -8° | 0.00
2: C1-C2-C3-C4 118°; C2-C3-C4-O5 172°; C3-C4-O5-H23 -178°; C3-C4-C6-C7 -109°; C6-C7-C8-O9 14° | 0.03
3: C1-C2-C3-C4 115°; C2-C3-C4-O5 172°; C3-C4-O5-H23 173°; C3-C4-C6-C7 119°; C6-C7-C8-O9 7° | 0.48
4: C1-C2-C3-C4 121°; C2-C3-C4-O5 62°; C3-C4-O5-H23 180°; C3-C4-C6-C7 123°; C6-C7-C8-O9 -149° | 0.72
5: C1-C2-C3-C4 120°; C2-C3-C4-O5 63°; C3-C4-O5-H23 -176°; C3-C4-C6-C7 117°; C6-C7-C8-O9 150° | 0.82